Computed bond dissociation enthalpies (isolated molecules, 298.15 K, some bonds left out, from a machine-learned potential, ±2 kJ/mol):

CCc1cnc(Cl)cn1

bond	radicals formed	bond dissociation enthalpy (kJ/mol)
C-C	methyl radical ([CH3]) + [CH2]c1cnc(Cl)cn1	329
C-C	ethyl radical ([CH2]C) + Clc1cn[c]cn1	423
C-Cl	CCc1cn[c]cn1 + chlorine atom ([Cl])	387
C-H	[CH2]Cc1cnc(Cl)cn1 + hydrogen atom ([H])	428
C-H	C[CH]c1cnc(Cl)cn1 + hydrogen atom ([H])	364
C-H	CCc1[c]nc(Cl)cn1 + hydrogen atom ([H])	452
C-H	CCc1cnc(Cl)[c]n1 + hydrogen atom ([H])	453

CC(C(=O)c1c[nH]c(C(F)(F)F)n1)C1CCCC1SC(F)(F)F

bond	radicals formed	bond dissociation enthalpy (kJ/mol)
C-C	methyl radical ([CH3]) + O=C([CH]C1CCCC1SC(F)(F)F)c1c[nH]c(C(F)(F)F)n1	339
C-C	C[CH]C1CCCC1SC(F)(F)F + O=[C]c1c[nH]c(C(F)(F)F)n1	366
C-C	CC([C]=O)C1CCCC1SC(F)(F)F + FC(F)(F)c1n[c]c[nH]1	447
C-C	CC(C(=O)c1c[nH][c]n1)C1CCCC1SC(F)(F)F + F[C](F)F	465
C-F	CC(C(=O)c1c[nH]c([C](F)F)n1)C1CCCC1SC(F)(F)F + fluorine atom ([F])	505
C-C	C[CH]C(=O)c1c[nH]c(C(F)(F)F)n1 + FC(F)(F)SC1[CH]CCC1	319
C-S	CC(C(=O)c1c[nH]c(C(F)(F)F)n1)C1[CH]CCC1 + FC(F)(F)[S]	325
C-S	CC(C(=O)c1c[nH]c(C(F)(F)F)n1)C1CCCC1[S] + F[C](F)F	330
C-F	CC(C(=O)c1c[nH]c(C(F)(F)F)n1)C1CCCC1S[C](F)F + fluorine atom ([F])	511
C-H	[CH2]C(C(=O)c1c[nH]c(C(F)(F)F)n1)C1CCCC1SC(F)(F)F + hydrogen atom ([H])	431
C-H	C[C](C(=O)c1c[nH]c(C(F)(F)F)n1)C1CCCC1SC(F)(F)F + hydrogen atom ([H])	386
C-H	CC(C(=O)c1[c][nH]c(C(F)(F)F)n1)C1CCCC1SC(F)(F)F + hydrogen atom ([H])	517
N-H	CC(C(=O)C1=C[N]C(C(F)(F)F)=N1)C1CCCC1SC(F)(F)F + hydrogen atom ([H])	426
C-H	CC([C]1CCCC1SC(F)(F)F)C(=O)c1c[nH]c(C(F)(F)F)n1 + hydrogen atom ([H])	394
C-H	CC(C(=O)c1c[nH]c(C(F)(F)F)n1)C1[CH]CCC1SC(F)(F)F + hydrogen atom ([H])	411
C-H	CC(C(=O)c1c[nH]c(C(F)(F)F)n1)C1C[CH]CC1SC(F)(F)F + hydrogen atom ([H])	410
C-H	CC(C(=O)c1c[nH]c(C(F)(F)F)n1)C1CC[CH]C1SC(F)(F)F + hydrogen atom ([H])	408
C-H	CC(C(=O)c1c[nH]c(C(F)(F)F)n1)C1CCC[C]1SC(F)(F)F + hydrogen atom ([H])	389

C=CC(=O)OCS(C)=O

bond	radicals formed	bond dissociation enthalpy (kJ/mol)
C-C	vinyl radical ([CH]=C) + CS(=O)CO[C]=O	441
C-O	C=CC([O])=O + [CH2]S(C)=O	358
C-S	[CH2]OC(=O)C=C + C[S]=O	207
C-S	C=CC(=O)OC[S]=O + methyl radical ([CH3])	228
C-H	[CH]=CC(=O)OCS(C)=O + hydrogen atom ([H])	470
C-H	C=[C]C(=O)OCS(C)=O + hydrogen atom ([H])	472
C-H	C=CC(=O)O[CH]S(C)=O + hydrogen atom ([H])	411
C-H	[CH2]S(=O)COC(=O)C=C + hydrogen atom ([H])	425

CC(=O)NC(O)C(O)Cc1ccco1

bond	radicals formed	bond dissociation enthalpy (kJ/mol)
C-C	methyl radical ([CH3]) + O=[C]NC(O)C(O)Cc1ccco1	377
C-N	acetyl radical (C[C]=O) + [NH]C(O)C(O)Cc1ccco1	409
C-N	CC([NH])=O + O[CH]C(O)Cc1ccco1	415
C-O	CC(=O)N[CH]C(O)Cc1ccco1 + hydroxyl radical ([OH])	405
C-C	CC(=O)N[CH]O + O[CH]Cc1ccco1	354
C-O	CC(=O)NC(O)[CH]Cc1ccco1 + hydroxyl radical ([OH])	420
C-C	CC(=O)NC(O)[CH]O + [CH2]c1ccco1	309
C-C	[CH2]C(O)C(O)NC(C)=O + [c]1ccco1	473
C-H	[CH2]C(=O)NC(O)C(O)Cc1ccco1 + hydrogen atom ([H])	412
N-H	CC(=O)[N]C(O)C(O)Cc1ccco1 + hydrogen atom ([H])	454
C-H	CC(=O)N[C](O)C(O)Cc1ccco1 + hydrogen atom ([H])	382
O-H	CC(=O)NC([O])C(O)Cc1ccco1 + hydrogen atom ([H])	449
C-H	CC(=O)NC(O)[C](O)Cc1ccco1 + hydrogen atom ([H])	402
O-H	CC(=O)NC(O)C([O])Cc1ccco1 + hydrogen atom ([H])	454
C-H	CC(=O)NC(O)C(O)[CH]c1ccco1 + hydrogen atom ([H])	364
C-H	CC(=O)NC(O)C(O)Cc1[c]cco1 + hydrogen atom ([H])	503
C-H	CC(=O)NC(O)C(O)Cc1c[c]co1 + hydrogen atom ([H])	503
C-H	CC(=O)NC(O)C(O)Cc1cc[c]o1 + hydrogen atom ([H])	500